Conformers, calculated (isolated molecules, atoms numbered as in the SMILES, hydrogens last, ±0.1 kcal/mol)

**C#C[C@@H]1CC[C@H](C(=O)OC)CCC[C@@]1(SC)N(O)C(N)=O**

conformer: shape | relative energy (kcal/mol)
- 1: C5-C6-C7-O8 -97°; C6-C7-O9-C10 -176°; C13-C14-S15-C16 -171°; C13-C14-N17-O18 -54°; C14-N17-O18-H41 -51° | 0.00
- 2: C5-C6-C7-O8 -122°; C6-C7-O9-C10 -180°; C13-C14-S15-C16 66°; C13-C14-N17-O18 178°; C14-N17-O18-H41 51° | 0.46
- 3: C5-C6-C7-O8 -19°; C6-C7-O9-C10 177°; C13-C14-S15-C16 63°; C13-C14-N17-O18 34°; C14-N17-O18-H41 151°; hydrogen bond O18-H···O21 1.77 Å | 1.39
- 4: C5-C6-C7-O8 112°; C6-C7-O9-C10 179°; C13-C14-S15-C16 -156°; C13-C14-N17-O18 -49°; C14-N17-O18-H41 107° | 1.39
- 5: C5-C6-C7-O8 -101°; C6-C7-O9-C10 -177°; C13-C14-S15-C16 -28°; C13-C14-N17-O18 -44°; C14-N17-O18-H41 106° | 3.16

**C#C[C@@H]1CC[C@H](C(=O)OC)CCC[C@]1(SC)N(O)C(N)=O**

- 1: C5-C6-C7-O8 -156°; C6-C7-O9-C10 177°; C13-C14-S15-C16 -50°; C13-C14-N17-O18 -176°; C14-N17-O18-H41 -51° | 0.00
- 2: C5-C6-C7-O8 -21°; C6-C7-O9-C10 177°; C13-C14-S15-C16 -52°; C13-C14-N17-O18 -179°; C14-N17-O18-H41 -72° | 0.21
- 3: C5-C6-C7-O8 133°; C6-C7-O9-C10 -178°; C13-C14-S15-C16 -52°; C13-C14-N17-O18 -179°; C14-N17-O18-H41 -72° | 0.99
- 4: C5-C6-C7-O8 -23°; C6-C7-O9-C10 177°; C13-C14-S15-C16 -64°; C13-C14-N17-O18 -28°; C14-N17-O18-H41 -141°; hydrogen bond O18-H···O21 1.80 Å | 1.57
- 5: C5-C6-C7-O8 109°; C6-C7-O9-C10 178°; C13-C14-S15-C16 -55°; C13-C14-N17-O18 -32°; C14-N17-O18-H41 -143°; hydrogen bond O18-H···O21 1.79 Å | 4.25

**C#C[C@@H]1CC[C@@H](C(=O)Oc2ccccc2O)C[C@H]1S(C)(=O)=O**

- 1: C5-C6-C7-O8 21°; C6-C7-O9-C10 -175°; C7-O9-C10-C11 59°; C14-C15-O16-H34 177°; C17-C18-S19-C20 -163°; C2 on C3 equatorial; C7 on C6 equatorial; S19 on C18 equatorial | 0.00
- 2: C5-C6-C7-O8 -105°; C6-C7-O9-C10 -173°; C7-O9-C10-C11 -110°; C14-C15-O16-H34 4°; C17-C18-S19-C20 -162°; C2 on C3 equatorial; C7 on C6 equatorial; S19 on C18 equatorial | 1.36
- 3: C5-C6-C7-O8 59°; C6-C7-O9-C10 175°; C7-O9-C10-C11 109°; C14-C15-O16-H34 -4°; C17-C18-S19-C20 -161°; C2 on C3 equatorial; C7 on C6 equatorial; S19 on C18 equatorial | 1.38
- 4: C5-C6-C7-O8 107°; C6-C7-O9-C10 173°; C7-O9-C10-C11 -131°; C14-C15-O16-H34 139°; C17-C18-S19-C20 -45°; C2 on C3 equatorial; C7 on C6 equatorial; S19 on C18 equatorial; hydrogen bond O16-H···O8 1.82 Å | 1.58
- 5: C5-C6-C7-O8 -131°; C6-C7-O9-C10 -176°; C7-O9-C10-C11 129°; C14-C15-O16-H34 -139°; C17-C18-S19-C20 83°; C2 on C3 equatorial; C7 on C6 equatorial; S19 on C18 equatorial; hydrogen bond O16-H···O8 1.85 Å | 1.99

**C#C[C@@H]1CC[C@H](C(=O)Oc2ccccc2O)C[C@H]1S(C)(=O)=O**

- 1: C5-C6-C7-O8 16°; C6-C7-O9-C10 -176°; C7-O9-C10-C11 131°; C14-C15-O16-H34 -136°; C17-C18-S19-C20 -159°; C2 on C3 equatorial; C7 on C6 axial; S19 on C18 equatorial; hydrogen bond O16-H···O8 1.84 Å | 0.00
- 2: C5-C6-C7-O8 -15°; C6-C7-O9-C10 171°; C7-O9-C10-C11 -131°; C14-C15-O16-H34 142°; C17-C18-S19-C20 -68°; C2 on C3 axial; C7 on C6 equatorial; S19 on C18 axial; hydrogen bond O16-H···O8 1.81 Å | 0.38
- 3: C5-C6-C7-O8 98°; C6-C7-O9-C10 -177°; C7-O9-C10-C11 132°; C14-C15-O16-H34 -140°; C17-C18-S19-C20 -163°; C2 on C3 axial; C7 on C6 equatorial; S19 on C18 axial; hydrogen bond O16-H···O8 1.81 Å | 1.37
- 4: C5-C6-C7-O8 -7°; C6-C7-O9-C10 -179°; C7-O9-C10-C11 -53°; C14-C15-O16-H34 -175°; C17-C18-S19-C20 -164°; C2 on C3 axial; C7 on C6 equatorial; S19 on C18 axial | 1.62
- 5: C5-C6-C7-O8 -103°; C6-C7-O9-C10 -172°; C7-O9-C10-C11 -111°; C14-C15-O16-H34 5°; C17-C18-S19-C20 -163°; C2 on C3 axial; C7 on C6 equatorial; S19 on C18 axial | 2.56

**C#C[C@@H]1CC[C@@H](C(C)(C)C)[C@H](CCc2cnsn2)C1**

- 1: C5-C6-C7-C8 -36°; C6-C11-C12-C13 180°; C11-C12-C13-C14 -54°; C12-C13-C14-C15 118°; C2 on C3 equatorial; C7 on C6 equatorial; C12 on C11 equatorial | 0.00
- 2: C5-C6-C7-C8 -156°; C6-C11-C12-C13 -63°; C11-C12-C13-C14 177°; C12-C13-C14-C15 114°; C2 on C3 equatorial; C7 on C6 equatorial; C12 on C11 equatorial | 0.34
- 3: C5-C6-C7-C8 81°; C6-C11-C12-C13 -64°; C11-C12-C13-C14 177°; C12-C13-C14-C15 92°; C2 on C3 equatorial; C7 on C6 equatorial; C12 on C11 equatorial | 0.46
- 4: C5-C6-C7-C8 -156°; C6-C11-C12-C13 -63°; C11-C12-C13-C14 176°; C12-C13-C14-C15 -108°; C2 on C3 equatorial; C7 on C6 equatorial; C12 on C11 equatorial | 0.55
- 5: C5-C6-C7-C8 -35°; C6-C11-C12-C13 -180°; C11-C12-C13-C14 -170°; C12-C13-C14-C15 -111°; C2 on C3 equatorial; C7 on C6 equatorial; C12 on C11 equatorial | 1.13

**C#C[C@@H]1CC[C@H](C(C)(C)C)[C@@H](CCc2cnsn2)C1**

- 1: C5-C6-C7-C8 155°; C6-C11-C12-C13 64°; C11-C12-C13-C14 -176°; C12-C13-C14-C15 -89°; C2 on C3 axial; C7 on C6 equatorial; C12 on C11 equatorial | 0.00
- 2: C5-C6-C7-C8 37°; C6-C11-C12-C13 -179°; C11-C12-C13-C14 166°; C12-C13-C14-C15 111°; C2 on C3 axial; C7 on C6 equatorial; C12 on C11 equatorial | 0.64
- 3: C5-C6-C7-C8 -80°; C6-C11-C12-C13 63°; C11-C12-C13-C14 -171°; C12-C13-C14-C15 -17°; C2 on C3 axial; C7 on C6 equatorial; C12 on C11 equatorial | 0.69
- 4: C5-C6-C7-C8 153°; C6-C11-C12-C13 178°; C11-C12-C13-C14 -88°; C12-C13-C14-C15 144°; C2 on C3 axial; C7 on C6 equatorial; C12 on C11 equatorial | 1.32
- 5: C5-C6-C7-C8 -82°; C6-C11-C12-C13 -177°; C11-C12-C13-C14 175°; C12-C13-C14-C15 -94°; C2 on C3 equatorial; C7 on C6 axial; C12 on C11 axial | 1.36